# Isomers, computed (gas phase, 298.15 K)

## C18H33N5S (±1.4 kJ/mol)

isomer,enthalpy above the lowest of these (kJ/mol)
CSC[C@@H](C)[C@@H]1CCC[C@H](NCc2ncncn2)CC[C@H]1N(C)C,0.0
CSC[C@@H](C)[C@@H]1CCC[C@@H](NCc2ncncn2)CC[C@@H]1N(C)C,2.8
CSC[C@@H](C)[C@H]1CCC[C@@H](NCc2ncncn2)CC[C@@H]1N(C)C,6.3
CSC[C@@H](C)[C@@H]1CCC[C@H](NCc2ncncn2)CC[C@@H]1N(C)C,6.4

## C18H30BrNO2S (±1.4 kJ/mol)

isomer,enthalpy above the lowest of these (kJ/mol)
O=S(=O)([C@@H]1CN[C@H]2CCC[C@@H]2C1)[C@H]1[C@@H]2CCCC[C@H]2CC[C@H]1Br,0.0
O=S(=O)([C@@H]1CN[C@H]2CCC[C@@H]2C1)[C@@H]1[C@@H]2CCCC[C@@H]2CC[C@@H]1Br,19.0
O=S(=O)([C@@H]1CN[C@@H]2CCC[C@H]2C1)[C@H]1[C@@H]2CCCC[C@@H]2CC[C@@H]1Br,24.1
O=S(=O)([C@@H]1CN[C@@H]2CCC[C@@H]2C1)[C@H]1[C@H]2CCCC[C@H]2CC[C@@H]1Br,24.8

## C11H15F3O3S (±1.2 kJ/mol)

isomer,enthalpy above the lowest of these (kJ/mol)
C=C(OC(F)(F)F)[C@@H]1CC[C@H](C(=O)O)CCSC1,0.0
C=C(OC(F)(F)F)[C@@H]1CC[C@@H](C(=O)O)CCSC1,2.4

## C13H17NO (±3 kJ/mol)

isomer,enthalpy above the lowest of these (kJ/mol)
Nc1ccc(CC(=O)C2CCCC2)cc1,0.0
C=C[C@@H]1CCNc2cccc(CCO)c21,68.7

## C7H12F3NO (±2 kJ/mol)

isomer,enthalpy above the lowest of these (kJ/mol)
CO[C@@H]1CC[C@H](C(F)(F)F)CN1,0.0
OCCN1CCC[C@@H]1C(F)(F)F,16.3
C[C@@H]1CCCON[C@H]1C(F)(F)F,140.3
C[C@@H](CNO)[C@@H]1C[C@H]1C(F)(F)F,185.1

## C12H15NO (±3 kJ/mol)

isomer,enthalpy above the lowest of these (kJ/mol)
Cc1ccc([C@@H](C#N)CCCO)cc1,0.0
N#C[C@@H](CCO)CCc1ccccc1,3.0
N#C[C@@H](CCCO)Cc1ccccc1,7.1
CC(C)[C@@H](C#N)COc1ccccc1,23.2
COC[C@@H](C#N)Cc1ccc(C)cc1,35.9
COCC[C@@H](C#N)Cc1ccccc1,42.8
C=CCC[C@@H](C=O)c1ccc(N)cc1,44.4
Nc1ccc(C[C@@H](C=O)C2CC2)cc1,72.5
C/N=C(\Cc1ccc(C)cc1)[C@@H]1CO1,141.0
C/N=C(/Cc1ccccc1)C[C@@H]1CO1,147.4
C/N=C(\CCc1ccccc1)[C@@H]1CO1,150.8
C/N=C(/COc1ccccc1)C1CC1,159.7